## Bond dissociation enthalpy by substituent, calculated (gas phase, 298.15 K, ±2 kJ/mol)

substituent,molecule,product,bond dissociation enthalpy (kJ/mol)
vinyl,C=CC(C)CN,C=C[CH]C + [CH2]N,281.2
phenyl,CC(CN)c1ccccc1,C[CH]c1ccccc1 + [CH2]N,292.9
ethynyl,C#CC(C)CN,C#C[CH]C + [CH2]N,298.8
formyl,CC(C=O)CN,C[CH]C=O + [CH2]N,303.4
acetyl,CC(=O)C(C)CN,C[CH]C(C)=O + [CH2]N,308.5
dimethylamino,CC(CN)N(C)C,C[CH]N(C)C + [CH2]N,311.1
cyano,CC(C#N)CN,C[CH]C#N + [CH2]N,313.8
methylthio,CSC(C)CN,C[CH]SC + [CH2]N,316.6
methoxycarbonyl,COC(=O)C(C)CN,C[CH]C(=O)OC + [CH2]N,318.6
carboxy,CC(CN)C(=O)O,C[CH]C(=O)O + [CH2]N,319.6
amino,CC(N)CN,C[CH]N + [CH2]N,321.1
mercapto,CC(S)CN,C[CH]S + [CH2]N,323.9
carbamoyl,CC(CN)C(N)=O,C[CH]C(N)=O + [CH2]N,325.3
acetamido,CC(=O)NC(C)CN,C[CH]NC(C)=O + [CH2]N,327.3
tert-butyl,CC(CN)C(C)(C)C,C[CH]C(C)(C)C + [CH2]N,329.0
methoxy,COC(C)CN,C[CH]OC + [CH2]N,331.3
isopropyl,CC(C)C(C)CN,C[CH]C(C)C + [CH2]N,331.6
cyclopropyl,CC(CN)C1CC1,C[CH]C1CC1 + [CH2]N,332.8
ethyl,CCC(C)CN,C[CH]CC + [CH2]N,335.0
nitro,CC(CN)[N+](=O)[O-],C[CH][N+](=O)[O-] + [CH2]N,336.4
methyl,CC(C)CN,C[CH]C + [CH2]N,336.9
H,CCCN,[CH2]C + [CH2]N,340.9
aminomethyl,CC(CN)CN,C[CH]CN + [CH2]N,341.3
benzyl,CC(CN)Cc1ccccc1,C[CH]Cc1ccccc1 + [CH2]N,341.7
chloro,CC(Cl)CN,C[CH]Cl + [CH2]N,342.7
hydroxy,CC(O)CN,C[CH]O + [CH2]N,342.9
acetoxy,CC(=O)OC(C)CN,C[CH]OC(C)=O + [CH2]N,345.2
trifluoromethyl,CC(CN)C(F)(F)F,C[CH]C(F)(F)F + [CH2]N,345.9
bromo,CC(Br)CN,C[CH]Br + [CH2]N,347.1
methylsulfonyl,CC(CN)S(C)(=O)=O,C[CH]S(C)(=O)=O + [CH2]N,348.1
hydroxymethyl,CC(CN)CO,C[CH]CO + [CH2]N,351.8
fluoro,CC(F)CN,C[CH]F + [CH2]N,354.2

substituent,molecule,product,bond dissociation enthalpy (kJ/mol)
cyclopropyl,O=S(=O)(NCC(F)(F)F)c1cccc(C2CC2)c1,O=[S](=O)c1cccc(C2CC2)c1 + [NH]CC(F)(F)F,304.5
aminomethyl,NCc1cccc(S(=O)(=O)NCC(F)(F)F)c1,NCc1cccc([S](=O)=O)c1 + [NH]CC(F)(F)F,306.7
methylthio,CSc1cccc(S(=O)(=O)NCC(F)(F)F)c1,CSc1cccc([S](=O)=O)c1 + [NH]CC(F)(F)F,306.8
dimethylamino,CN(C)c1cccc(S(=O)(=O)NCC(F)(F)F)c1,CN(C)c1cccc([S](=O)=O)c1 + [NH]CC(F)(F)F,307.0
isopropyl,CC(C)c1cccc(S(=O)(=O)NCC(F)(F)F)c1,CC(C)c1cccc([S](=O)=O)c1 + [NH]CC(F)(F)F,307.1
methoxy,COc1cccc(S(=O)(=O)NCC(F)(F)F)c1,COc1cccc([S](=O)=O)c1 + [NH]CC(F)(F)F,307.2
amino,Nc1cccc(S(=O)(=O)NCC(F)(F)F)c1,Nc1cccc([S](=O)=O)c1 + [NH]CC(F)(F)F,307.3
vinyl,C=Cc1cccc(S(=O)(=O)NCC(F)(F)F)c1,C=Cc1cccc([S](=O)=O)c1 + [NH]CC(F)(F)F,307.5
methyl,Cc1cccc(S(=O)(=O)NCC(F)(F)F)c1,Cc1cccc([S](=O)=O)c1 + [NH]CC(F)(F)F,307.6
ethyl,CCc1cccc(S(=O)(=O)NCC(F)(F)F)c1,CCc1cccc([S](=O)=O)c1 + [NH]CC(F)(F)F,307.6
H,O=S(=O)(NCC(F)(F)F)c1ccccc1,O=[S](=O)c1ccccc1 + [NH]CC(F)(F)F,307.8
hydroxy,O=S(=O)(NCC(F)(F)F)c1cccc(O)c1,O=[S](=O)c1cccc(O)c1 + [NH]CC(F)(F)F,307.9
acetyl,CC(=O)c1cccc(S(=O)(=O)NCC(F)(F)F)c1,CC(=O)c1cccc([S](=O)=O)c1 + [NH]CC(F)(F)F,308.5
hydroxymethyl,O=S(=O)(NCC(F)(F)F)c1cccc(CO)c1,O=[S](=O)c1cccc(CO)c1 + [NH]CC(F)(F)F,308.5
mercapto,O=S(=O)(NCC(F)(F)F)c1cccc(S)c1,O=[S](=O)c1cccc(S)c1 + [NH]CC(F)(F)F,308.6
carbamoyl,NC(=O)c1cccc(S(=O)(=O)NCC(F)(F)F)c1,NC(=O)c1cccc([S](=O)=O)c1 + [NH]CC(F)(F)F,308.6
ethynyl,C#Cc1cccc(S(=O)(=O)NCC(F)(F)F)c1,C#Cc1cccc([S](=O)=O)c1 + [NH]CC(F)(F)F,309.1
fluoro,O=S(=O)(NCC(F)(F)F)c1cccc(F)c1,O=[S](=O)c1cccc(F)c1 + [NH]CC(F)(F)F,309.3
formyl,O=Cc1cccc(S(=O)(=O)NCC(F)(F)F)c1,O=Cc1cccc([S](=O)=O)c1 + [NH]CC(F)(F)F,309.5
chloro,O=S(=O)(NCC(F)(F)F)c1cccc(Cl)c1,O=[S](=O)c1cccc(Cl)c1 + [NH]CC(F)(F)F,309.6
carboxy,O=C(O)c1cccc(S(=O)(=O)NCC(F)(F)F)c1,O=C(O)c1cccc([S](=O)=O)c1 + [NH]CC(F)(F)F,309.7
bromo,O=S(=O)(NCC(F)(F)F)c1cccc(Br)c1,O=[S](=O)c1cccc(Br)c1 + [NH]CC(F)(F)F,309.8
cyano,N#Cc1cccc(S(=O)(=O)NCC(F)(F)F)c1,N#Cc1cccc([S](=O)=O)c1 + [NH]CC(F)(F)F,311.5
nitro,O=[N+]([O-])c1cccc(S(=O)(=O)NCC(F)(F)F)c1,O=[N+]([O-])c1cccc([S](=O)=O)c1 + [NH]CC(F)(F)F,312.1

substituent,molecule,product,bond dissociation enthalpy (kJ/mol)
allyl,C=CCCC[N+](C)(C)[O-],[CH2][N+](C)([O-])CCCC=C + [H],424.6
dimethylamino,CN(C)CC[N+](C)(C)[O-],[CH2][N+](C)([O-])CCN(C)C + [H],425.2
tert-butyl,CC(C)(C)CC[N+](C)(C)[O-],[CH2][N+](C)([O-])CCC(C)(C)C + [H],425.5
4-aminophenyl,C[N+](C)([O-])CCc1ccc(N)cc1,[CH2][N+](C)([O-])CCc1ccc(N)cc1 + [H],425.6
4-methoxyphenyl,COc1ccc(CC[N+](C)(C)[O-])cc1,[CH2][N+](C)([O-])CCc1ccc(OC)cc1 + [H],425.8
isopropenyl,C=C(C)CC[N+](C)(C)[O-],[CH2][N+](C)([O-])CCC(=C)C + [H],425.8
dimethylphosphino,CP(C)CC[N+](C)(C)[O-],[CH2][N+](C)([O-])CCP(C)C + [H],425.9
propynyl,CC#CCC[N+](C)(C)[O-],[CH2][N+](C)([O-])CCC#CC + [H],426.1
benzyl,C[N+](C)([O-])CCCc1ccccc1,[CH2][N+](C)([O-])CCCc1ccccc1 + [H],426.2
4-chlorophenyl,C[N+](C)([O-])CCc1ccc(Cl)cc1,[CH2][N+](C)([O-])CCc1ccc(Cl)cc1 + [H],426.3
phenoxy,C[N+](C)([O-])CCOc1ccccc1,[CH2][N+](C)([O-])CCOc1ccccc1 + [H],426.5
fluoromethyl,C[N+](C)([O-])CCCF,[CH2][N+](C)([O-])CCCF + [H],426.5
4-pyridyl,C[N+](C)([O-])CCc1ccncc1,[CH2][N+](C)([O-])CCc1ccncc1 + [H],426.6
acetoxy,CC(=O)OCC[N+](C)(C)[O-],[CH2][N+](C)([O-])CCOC(C)=O + [H],426.7
chloromethyl,C[N+](C)([O-])CCCCl,[CH2][N+](C)([O-])CCCCl + [H],426.7
aminomethyl,C[N+](C)([O-])CCCN,[CH2][N+](C)([O-])CCCN + [H],426.8
4-cyanophenyl,C[N+](C)([O-])CCc1ccc(C#N)cc1,[CH2][N+](C)([O-])CCc1ccc(C#N)cc1 + [H],426.9
4-nitrophenyl,C[N+](C)([O-])CCc1ccc([N+](=O)[O-])cc1,[CH2][N+](C)([O-])CCc1ccc([N+](=O)[O-])cc1 + [H],426.9
acetyl,CC(=O)CC[N+](C)(C)[O-],[CH2][N+](C)([O-])CCC(C)=O + [H],426.9
methoxy,COCC[N+](C)(C)[O-],[CH2][N+](C)([O-])CCOC + [H],427.3
trimethylsilyl,C[N+](C)([O-])CC[Si](C)(C)C,[CH2][N+](C)([O-])CC[Si](C)(C)C + [H],427.4
2-furyl,C[N+](C)([O-])CCc1ccco1,[CH2][N+](C)([O-])CCc1ccco1 + [H],427.7
difluoromethyl,C[N+](C)([O-])CCC(F)F,[CH2][N+](C)([O-])CCC(F)F + [H],427.8
mercapto,C[N+](C)([O-])CCS,[CH2][N+](C)([O-])CCS + [H],428.1
oxiranyl,C[N+](C)([O-])CCC1CO1,[CH2][N+](C)([O-])CCC1CO1 + [H],428.1
cyano,C[N+](C)([O-])CCC#N,[CH2][N+](C)([O-])CCC#N + [H],428.3
methoxymethyl,COCCC[N+](C)(C)[O-],[CH2][N+](C)([O-])CCCOC + [H],429.1
4-fluorophenyl,C[N+](C)([O-])CCc1ccc(F)cc1,[CH2][N+](C)([O-])CCc1ccc(F)cc1 + [H],429.1
hydroxy,C[N+](C)([O-])CCO,[CH2][N+](C)([O-])CCO + [H],429.8
trifluoromethoxy,C[N+](C)([O-])CCOC(F)(F)F,[CH2][N+](C)([O-])CCOC(F)(F)F + [H],429.9
methylsulfonyl,C[N+](C)([O-])CCS(C)(=O)=O,[CH2][N+](C)([O-])CCS(C)(=O)=O + [H],430.0
2-oxopropyl,CC(=O)CCC[N+](C)(C)[O-],[CH2][N+](C)([O-])CCCC(C)=O + [H],430.2
acetamido,CC(=O)NCC[N+](C)(C)[O-],[CH2][N+](C)([O-])CCNC(C)=O + [H],430.3
methylsulfinyl,CS(=O)CC[N+](C)(C)[O-],[CH2][N+](C)([O-])CCS(C)=O + [H],430.8
carbamoyl,C[N+](C)([O-])CCC(N)=O,[CH2][N+](C)([O-])CCC(N)=O + [H],430.9
nitro,C[N+](C)([O-])CC[N+](=O)[O-],[CH2][N+](C)([O-])CC[N+](=O)[O-] + [H],431.9
fluoro,C[N+](C)([O-])CCF,[CH2][N+](C)([O-])CCF + [H],432.3
carboxy,C[N+](C)([O-])CCC(=O)O,[CH2][N+](C)([O-])CCC(=O)O + [H],435.3
carboxymethyl,C[N+](C)([O-])CCCC(=O)O,[CH2][N+](C)([O-])CCCC(=O)O + [H],435.5
methoxycarbonyl,COC(=O)CC[N+](C)(C)[O-],[CH2][N+](C)([O-])CCC(=O)OC + [H],437.5